Proton affinities, calculated (isolated molecules, 298.15 K, from a machine-learned potential, ±0.5 kcal/mol)

COCC(=N)c1ccc(OC)cc1:

{"ion_formed": "COCC(=[NH2+])c1ccc(OC)cc1", "atom": "N", "proton_affinity_kcal_per_mol": 237.8}
{"ion_formed": "COCC(=N)c1ccc([OH+]C)cc1", "atom": "O", "proton_affinity_kcal_per_mol": 187.7}

NCCC(=O)C[N+](=O)[O-]:

{"ion_formed": "[NH3+]CCC(=O)C[N+](=O)[O-]", "atom": "N", "proton_affinity_kcal_per_mol": 219.3}

C=CCPCC(=C)C:

{"ion_formed": "C=CC[PH2+]CC(=C)C", "atom": "P", "proton_affinity_kcal_per_mol": 219.9}

CC(=O)CC(O)c1ccccc1:

{"ion_formed": "CC(=[OH+])CC(O)c1ccccc1", "atom": "O", "proton_affinity_kcal_per_mol": 210.2}

C=CNNc1cc2c(c(C=NO)c1C)CC2:

{"ion_formed": "C=CNNc1cc2c(c(C=[NH+]O)c1C)CC2", "atom": "N", "proton_affinity_kcal_per_mol": 217.7}
{"ion_formed": "C=CN[NH2+]c1cc2c(c(C=NO)c1C)CC2", "atom": "N", "proton_affinity_kcal_per_mol": 216.7}
{"ion_formed": "C=C[NH2+]Nc1cc2c(c(C=NO)c1C)CC2", "atom": "N", "proton_affinity_kcal_per_mol": 213.5}